Calculated positions (Å) and forces (eV/Å, ±0.009), a distorted molecule. Atoms in the order of the SMILES, hydrogens last

C=CC[C@H](O)/C=C\C(=O)SC:

Energy above the relaxed shape: 0.365 eV

23
positions, forces
C 3.588 -1.255 1.074 0.010 0.005 0.014
C 2.392 -1.202 0.487 -0.029 0.001 0.021
C 1.219 -0.451 1.031 0.037 -0.008 -0.011
C 1.000 0.839 0.228 0.273 0.089 0.110
O 2.114 1.710 0.360 0.103 -0.039 -0.019
C -0.177 1.601 0.747 3.089 -0.223 0.146
C -1.391 1.345 0.398 -5.402 3.063 1.926
C -1.949 0.395 -0.513 0.371 -1.017 -0.879
O -1.277 -0.497 -0.988 -0.092 -0.518 -0.384
S -3.659 0.616 -0.922 0.067 0.131 0.166
C -3.843 -0.764 -2.056 0.091 0.012 0.013
H 4.414 -1.787 0.624 0.004 0.001 0.001
H 3.762 -0.779 2.031 -0.004 -0.007 -0.013
H 2.247 -1.690 -0.471 0.006 -0.005 -0.017
H 0.314 -1.054 0.959 -0.002 -0.003 0.000
H 1.388 -0.184 2.075 -0.002 0.000 0.007
H 0.839 0.575 -0.819 -0.003 -0.004 -0.010
H 2.906 1.182 0.208 -0.016 0.037 0.006
H 0.077 2.386 1.450 -0.187 -0.027 -0.030
H -2.222 2.041 0.892 1.706 -1.486 -1.057
H -3.151 -0.656 -2.886 0.002 -0.004 -0.006
H -4.867 -0.738 -2.415 -0.024 0.017 0.008
H -3.648 -1.698 -1.539 0.003 -0.015 0.007